# Calculated proton affinities (gas phase, 298.15 K, from a machine-learned potential, ±0.5 kcal/mol)

## C=CC=C(C)C(=O)SC

ion formed: atom, proton affinity (kcal/mol)
C=CC=C(C)C(=[OH+])SC: O, 207.8
C=CC=C(C)C(=O)[SH+]C: S, 195.3

## C#Cc1coc(-c2ccccc2)n1

C#Cc1coc(-c2ccccc2)[nH+]1: N, 218.8

## CCN1CCOC(C(C)=O)C1

CC[NH+]1CCOC(C(C)=O)C1: N, 231.9
CCN1CCOC(C(C)=[OH+])C1: O, 206.5
CCN1CC[OH+]C(C(C)=O)C1: O, 202.5

## CC(N=O)C(=O)O

CC(N=O)C(O)=[OH+]: O, 188.7
CC(N=O)C(=O)[OH2+]: O, 169.9

## C(=Nc1ccc2ccnnc2n1)C1CCCC1

C(=Nc1ccc2ccn[nH+]c2n1)C1CCCC1: N, 233.0
C(=Nc1ccc2cc[nH+]nc2n1)C1CCCC1: N, 228.1
C(=Nc1ccc2ccnnc2[nH+]1)C1CCCC1: N, 228.0
C(=[NH+]c1ccc2ccnnc2n1)C1CCCC1: N, 224.1

## CC=COC(C)=O

CC=COC(C)=[OH+]: O, 196.8
CC=C[OH+]C(C)=O: O, 177.3

## O=C(Cl)C(=O)c1ccccc1

O=C(Cl)C(=[OH+])c1ccccc1: O, 192.4
O=C(C(=[OH+])Cl)c1ccccc1: O, 180.2

## NCCC#CCS

[NH3+]CCC#CCS: N, 223.8
NCCC#CC[SH2+]: S, 190.2

## C=COCC(=C)C(F)(F)F

C=C[OH+]CC(=C)C(F)(F)F: O, 183.6

## COP(=O)(OC)Oc1ccc(NC(C)=O)o1

COP(=[OH+])(OC)Oc1ccc(NC(C)=O)o1: O, 222.7
COP(=O)(OC)Oc1ccc(NC(C)=[OH+])o1: O, 215.1
COP(=O)(OC)[OH+]c1ccc(NC(C)=O)o1: O, 177.7